Bond dissociation enthalpy by substituent, calculated (isolated molecules, 298.15 K, from a machine-learned potential, ±0.6 kcal/mol)

substituent     molecule             product                      bond dissociation enthalpy (kcal/mol)
acetyl          C=CCC(O)C(C)=O       C=CC[C](O)C(C)=O + [H]       79.9
cyano           C=CCC(O)C#N          C=CC[C](O)C#N + [H]          87.4
trimethylsilyl  C=CCC(O)[Si](C)(C)C  C=CC[C](O)[Si](C)(C)C + [H]  88.7
mercapto        C=CCC(O)S            C=CC[C](O)S + [H]            92.2
aminomethyl     C=CCC(O)CN           C=CC[C](O)CN + [H]           92.9
2-oxopropyl     C=CCC(O)CC(C)=O      C=CC[C](O)CC(C)=O + [H]      93.6
fluoromethyl    C=CCC(O)CF           C=CC[C](O)CF + [H]           94.7
H               C=CCCO               C=CC[CH]O + [H]              94.8
carboxymethyl   C=CCC(O)CC(=O)O      C=CC[C](O)CC(=O)O + [H]      94.8
bromo           C=CCC(O)Br           C=CC[C](O)Br + [H]           96.9

substituent     molecule                   product                             bond dissociation enthalpy (kcal/mol)
4-fluorophenyl  CC(C)CC(CC=O)c1ccc(F)cc1   CC(C)[CH]C(CC=O)c1ccc(F)cc1 + [H]   98.3
nitro           CC(C)CC(CC=O)[N+](=O)[O-]  CC(C)[CH]C(CC=O)[N+](=O)[O-] + [H]  98.6
benzyl          CC(C)CC(CC=O)Cc1ccccc1     CC(C)[CH]C(CC=O)Cc1ccccc1 + [H]     98.7
H               CC(C)CCCC=O                CC(C)[CH]CCC=O + [H]                99.0
amino           CC(C)CC(N)CC=O             CC(C)[CH]C(N)CC=O + [H]             99.3
methyl          CC(C)CC(C)CC=O             CC(C)[CH]C(C)CC=O + [H]             99.3

substituent   molecule                     product                              bond dissociation enthalpy (kcal/mol)
H             CC(CN)c1ccc(C(F)(F)F)cc1     C[CH]c1ccc(C(F)(F)F)cc1 + [CH2]N     69.9
ethyl         CCCC(CN)c1ccc(C(F)(F)F)cc1   CCC[CH]c1ccc(C(F)(F)F)cc1 + [CH2]N   70.5
chloro        NCC(CCl)c1ccc(C(F)(F)F)cc1   [CH2]N + FC(F)(F)c1ccc([CH]CCl)cc1   70.6
fluoromethyl  NCC(CCF)c1ccc(C(F)(F)F)cc1   [CH2]N + FCC[CH]c1ccc(C(F)(F)F)cc1   71.0
ethynyl       C#CCC(CN)c1ccc(C(F)(F)F)cc1  C#CC[CH]c1ccc(C(F)(F)F)cc1 + [CH2]N  71.4
fluoro        NCC(CF)c1ccc(C(F)(F)F)cc1    [CH2]N + FC[CH]c1ccc(C(F)(F)F)cc1    72.0